# Geometry of (4-(trifluoromethyl)phenyl)acetylene (C#Cc1ccc(C(F)(F)F)cc1), C9H5F3 (calculated, isolated molecules, Å, at the energy minimum)

Rotational constants (GHz): 2.864, 0.471, 0.435

17
C#Cc1ccc(C(F)(F)F)cc1 C9H5F3
C -3.5498 -1.5561 1.3250
C -2.5038 -1.0988 0.9342
C -1.2650 -0.5553 0.4693
C -1.0823 0.8296 0.4095
C 0.1167 1.3566 -0.0456
C 1.1388 0.5025 -0.4453
C 2.4502 1.0727 -0.8975
F 3.0596 0.2805 -1.7854
F 2.3025 2.2732 -1.4669
F 3.2994 1.2312 0.1284
C 0.9695 -0.8767 -0.3874
C -0.2293 -1.4044 0.0675
H -4.4705 -1.9586 1.6680
H -1.8850 1.4838 0.7162
H 0.2552 2.4264 -0.0976
H 1.7666 -1.5329 -0.7041
H -0.3730 -2.4737 0.1118